# Calculated reaction energies (gas phase, 298.15 K, from a machine-learned potential, ±0.7 kcal/mol)

{"reaction": "O=C1NC(=O)C(CO)C1Br + hydrogen chloride (Cl) -> O=C1NC(=O)C(CO)C1Cl + hydrogen bromide (Br)", "delta_h_kcal_per_mol": 2.3}
{"reaction": "O=C1NC(=O)C(S)C1[SiH3] + chlorine (ClCl) -> O=C1NC(=O)C([SiH3])(Cl)C1S + hydrogen chloride (Cl)", "delta_h_kcal_per_mol": -23.5}
{"reaction": "O=C1NC(=O)C([N+](=O)[O-])C1Cl + chlorine (ClCl) -> O=C1NC(=O)C(Cl)([N+](=O)[O-])C1Cl + hydrogen chloride (Cl)", "delta_h_kcal_per_mol": -21.3}
{"reaction": "O=C1NC(=O)C([N+](=O)[O-])C1OC(F)(F)F + chlorine (ClCl) -> O=C1NC(=O)C(Cl)([N+](=O)[O-])C1OC(F)(F)F + hydrogen chloride (Cl)", "delta_h_kcal_per_mol": -20.3}
{"reaction": "O=C1NC(=O)C([SiH3])C1F + chlorine (ClCl) -> O=C1NC(=O)C(F)(Cl)C1[SiH3] + hydrogen chloride (Cl)", "delta_h_kcal_per_mol": -28.3}
{"reaction": "O=C1NC(=O)C(c2ccc([N+](=O)[O-])cc2)C1S + 3 hydrogen ([H][H]) -> Nc1ccc(C2C(=O)NC(=O)C2S)cc1 + 2 water (O)", "delta_h_kcal_per_mol": -110.5}
{"reaction": "O=C1NC(=O)C(c2ccccc2)C1O + chlorine (ClCl) -> O=C1NC(=O)C(Cl)(c2ccccc2)C1O + hydrogen chloride (Cl)", "delta_h_kcal_per_mol": -24.8}
{"reaction": "O=C1NC(=O)C(c2ccco2)C1CCl + nitric acid (O[N+](=O)[O-]) -> O=C1NC(=O)C(c2ccc([N+](=O)[O-])o2)C1CCl + water (O)", "delta_h_kcal_per_mol": -25.4}
{"reaction": "O=C1NC(=O)C(c2ccco2)C1Cl + nitric acid (O[N+](=O)[O-]) -> O=C1NC(=O)C(c2occc2[N+](=O)[O-])C1Cl + water (O)", "delta_h_kcal_per_mol": -28.6}
{"reaction": "O=CC1CC(=O)NC1=O + methane (C) -> formaldehyde (C=O) + CC1CC(=O)NC1=O", "delta_h_kcal_per_mol": 8.6}
{"reaction": "C#CC1NC(=O)NC1=O + chlorine (ClCl) -> C#CC1(Cl)NC(=O)NC1=O + hydrogen chloride (Cl)", "delta_h_kcal_per_mol": -25.7}
{"reaction": "C=C(C)C1NC(=O)NC1=O + hydrogen chloride (Cl) -> CC(CCl)C1NC(=O)NC1=O", "delta_h_kcal_per_mol": -14.1}